Conformers (computed, gas phase, atoms numbered as in the SMILES, hydrogens last, ±0.1 kcal/mol):

CS[C@@H]1CC[C@H](NC[C@]23CCCS[C@@H]2CCC3)CC1

conformer	shape	relative energy (kcal/mol)
1	C1-S2-C3-C4 -170°; C5-C6-N7-C8 176°; C6-N7-C8-C9 -168°; N7-C8-C9-C10 -57°; S2 on C3 axial; N7 on C6 equatorial; C8 on C9 axial; C17 on C9 equatorial; C15 on C14 equatorial	0.00
2	C1-S2-C3-C4 -169°; C5-C6-N7-C8 -50°; C6-N7-C8-C9 -163°; N7-C8-C9-C10 -166°; S2 on C3 axial; N7 on C6 equatorial; C8 on C9 axial; C17 on C9 equatorial; C15 on C14 equatorial	2.89
3	C1-S2-C3-C4 -71°; C5-C6-N7-C8 -68°; C6-N7-C8-C9 169°; N7-C8-C9-C10 59°; S2 on C3 axial; N7 on C6 equatorial; C8 on C9 axial; C17 on C9 equatorial; C15 on C14 equatorial	3.26
4	C1-S2-C3-C4 -67°; C5-C6-N7-C8 83°; C6-N7-C8-C9 -167°; N7-C8-C9-C10 57°	4.09
5	C1-S2-C3-C4 -73°; C5-C6-N7-C8 157°; C6-N7-C8-C9 174°; N7-C8-C9-C10 -57°	4.84

CS[C@@H]1CC[C@@H](NC[C@]23CCCS[C@@H]2CCC3)CC1

conformer	shape	relative energy (kcal/mol)
1	C1-S2-C3-C4 -67°; C5-C6-N7-C8 -60°; C6-N7-C8-C9 -169°; N7-C8-C9-C10 -56°; S2 on C3 equatorial; N7 on C6 equatorial; C8 on C9 axial; C17 on C9 equatorial; C15 on C14 equatorial	0.00
2	C1-S2-C3-C4 -170°; C5-C6-N7-C8 -163°; C6-N7-C8-C9 104°; N7-C8-C9-C10 -62°; S2 on C3 equatorial; N7 on C6 equatorial; C8 on C9 axial; C17 on C9 equatorial; C15 on C14 equatorial	1.90
3	C1-S2-C3-C4 -66°; C5-C6-N7-C8 -60°; C6-N7-C8-C9 -168°; N7-C8-C9-C10 -168°; S2 on C3 equatorial; N7 on C6 equatorial; C8 on C9 axial; C17 on C9 equatorial; C15 on C14 equatorial	1.99
4	C1-S2-C3-C4 63°; C5-C6-N7-C8 -59°; C6-N7-C8-C9 -164°; N7-C8-C9-C10 -166°; S2 on C3 equatorial; N7 on C6 equatorial; C8 on C9 axial; C17 on C9 equatorial; C15 on C14 equatorial	2.48
5	C1-S2-C3-C4 -172°; C5-C6-N7-C8 76°; C6-N7-C8-C9 -162°; N7-C8-C9-C10 -165°; S2 on C3 equatorial; N7 on C6 equatorial; C8 on C9 axial; C17 on C9 equatorial; C15 on C14 equatorial	3.03

CS[C@H]1CC[C@H](NS(=O)(=O)[C@H]2CCC[C@@H]3CCC[C@H]32)C1

conformer	shape	relative energy (kcal/mol)
1	C1-S2-C3-C4 68°; C5-C6-N7-S8 75°; C6-N7-S8-O9 -147°; N7-S8-C11-C12 52°; S8 on C11 axial; C16 on C15 equatorial; C18 on C19 equatorial	0.00
2	C1-S2-C3-C4 177°; C5-C6-N7-S8 -61°; C6-N7-S8-O9 8°; N7-S8-C11-C12 160°; S8 on C11 axial; C16 on C15 equatorial; C18 on C19 equatorial	0.21
3	C1-S2-C3-C4 176°; C5-C6-N7-S8 -57°; C6-N7-S8-O9 -136°; N7-S8-C11-C12 48°; S8 on C11 axial; C16 on C15 equatorial; C18 on C19 equatorial	0.60
4	C1-S2-C3-C4 68°; C5-C6-N7-S8 76°; C6-N7-S8-O9 1°; N7-S8-C11-C12 160°; S8 on C11 axial; C16 on C15 equatorial; C18 on C19 equatorial	0.68
5	C1-S2-C3-C4 177°; C5-C6-N7-S8 169°; C6-N7-S8-O9 137°; N7-S8-C11-C12 54°	3.64

CS[C@H]1CC[C@H](NS(=O)(=O)c2cnncn2)CN[C@H](O)C1

conformer	shape	relative energy (kcal/mol)
1	C1-S2-C3-C4 65°; C5-C6-N7-S8 97°; C6-N7-S8-O9 179°; N7-S8-C11-C12 -148°; N18-C19-O20-H38 -180°	0.00
2	C1-S2-C3-C4 64°; C5-C6-N7-S8 138°; C6-N7-S8-O9 48°; N7-S8-C11-C12 143°; N18-C19-O20-H38 -73°	0.04
3	C1-S2-C3-C4 67°; C5-C6-N7-S8 125°; C6-N7-S8-O9 49°; N7-S8-C11-C12 131°; N18-C19-O20-H38 -172°	1.24
4	C1-S2-C3-C4 65°; C5-C6-N7-S8 94°; C6-N7-S8-O9 177°; N7-S8-C11-C12 -143°; N18-C19-O20-H38 71°	1.30
5	C1-S2-C3-C4 59°; C5-C6-N7-S8 74°; C6-N7-S8-O9 34°; N7-S8-C11-C12 134°; N18-C19-O20-H38 45°	1.42